Proton affinities, calculated (isolated molecules, 298.15 K, from a machine-learned potential, ±0.5 kcal/mol)

**COC(O)(C#N)CO**

ion formed          atom  proton affinity (kcal/mol)
COC(O)(C#[NH+])CO   N     187.7
C[OH+]C(O)(C#N)CO   O     182.1
COC(O)(C#N)C[OH2+]  O     180.0

**COC(O)(C#N)COC(F)(F)F**

ion formed                 atom  proton affinity (kcal/mol)
COC(O)(C#[NH+])COC(F)(F)F  N     184.0
C[OH+]C(O)(C#N)COC(F)(F)F  O     177.7

**COC(O)(C=O)CF**

ion formed          atom  proton affinity (kcal/mol)
C[OH+]C(O)(C=O)CF   O     188.5
COC([OH2+])(C=O)CF  O     184.0

**COC(O)(C=O)C[Si](C)(C)C**

ion formed                   atom  proton affinity (kcal/mol)
C[OH+]C(O)(C=O)C[Si](C)(C)C  O     198.4
COC(O)(C=[OH+])C[Si](C)(C)C  O     196.1

**COC(O)(CBr)c1ccc(Cl)cc1**

ion formed                   atom  proton affinity (kcal/mol)
C[OH+]C(O)(CBr)c1ccc(Cl)cc1  O     197.8

**COC(O)(CBr)c1ccccc1**

ion formed               atom  proton affinity (kcal/mol)
C[OH+]C(O)(CBr)c1ccccc1  O     200.3

**COC(O)(CC#N)C(C)(C)C**

ion formed                atom  proton affinity (kcal/mol)
COC(O)(CC#[NH+])C(C)(C)C  N     195.6
C[OH+]C(O)(CC#N)C(C)(C)C  O     195.1

**COC(O)(CC#N)Cc1cccs1**

ion formed                atom  proton affinity (kcal/mol)
COC(O)(CC#[NH+])Cc1cccs1  N     197.9
C[OH+]C(O)(CC#N)Cc1cccs1  O     195.9